**Conformers (computed, isolated molecules, atoms numbered as in the SMILES, hydrogens last, from a machine-learned potential, ±0.1 kcal/mol)**

**CC(C)(CCl)c1ccc(C#N)cc1**

| conformer | shape | energy above the lowest (kcal/mol) |
| --- | --- | --- |
| 1 | C1-C2-C4-Cl5 64°; C1-C2-C6-C7 -1° | 0.00 |
| 2 | C1-C2-C4-Cl5 -60°; C1-C2-C6-C7 173° | 0.16 |

**COCC(=S)C1CC1**

| conformer | shape | energy above the lowest (kcal/mol) |
| --- | --- | --- |
| 1 | C1-O2-C3-C4 -69°; O2-C3-C4-S5 144°; C3-C4-C6-C7 148° | 0.00 |
| 2 | C1-O2-C3-C4 -180°; O2-C3-C4-S5 -165°; C3-C4-C6-C7 -148° | 0.98 |
| 3 | C1-O2-C3-C4 -81°; O2-C3-C4-S5 -3°; C3-C4-C6-C7 -144° | 1.44 |
| 4 | C1-O2-C3-C4 71°; O2-C3-C4-S5 -131°; C3-C4-C6-C7 22° | 2.74 |
| 5 | C1-O2-C3-C4 -179°; O2-C3-C4-S5 -139°; C3-C4-C6-C7 -53° | 3.20 |

18
COCC(=S)C1CC1 conformer 1, 0.00 kcal/mol
C -0.282 -2.437 0.213
O -1.338 -1.522 0.436
C -1.509 -0.649 -0.654
C -0.378 0.349 -0.821
S 0.109 0.795 -2.310
C 0.170 0.887 0.430
C 1.645 1.246 0.498
C 0.639 2.332 0.474
H -0.282 -3.132 1.047
H 0.685 -1.929 0.166
H -0.435 -2.987 -0.719
H -2.421 -0.082 -0.452
H -1.639 -1.199 -1.589
H -0.272 0.486 1.330
H 2.150 1.025 1.426
H 2.201 1.068 -0.411
H 0.435 2.871 1.386
H 0.523 2.878 -0.450

18
COCC(=S)C1CC1 conformer 2, 0.98 kcal/mol
C -1.813 0.666 2.356
O -1.159 0.252 1.177
C 0.234 0.201 1.366
C 0.952 -0.238 0.111
S 2.508 -0.711 0.231
C 0.202 -0.169 -1.147
C 0.503 -1.190 -2.233
C 0.944 0.210 -2.421
H -1.620 -0.029 3.178
H -2.877 0.686 2.144
H -1.485 1.665 2.657
H 0.495 -0.486 2.176
H 0.619 1.192 1.641
H -0.820 0.158 -1.057
H -0.345 -1.549 -2.796
H 1.260 -1.917 -1.977
H 1.995 0.420 -2.291
H 0.406 0.836 -3.115

18
COCC(=S)C1CC1 conformer 3, 1.44 kcal/mol
C -2.041 0.598 -2.188
O -0.638 0.741 -2.304
C 0.064 -0.072 -1.420
C 0.200 0.420 0.006
S -0.373 1.849 0.523
C 0.929 -0.537 0.857
C 0.515 -0.700 2.309
C 1.798 -0.027 1.989
H -2.337 -0.440 -2.366
H -2.485 1.232 -2.950
H -2.396 0.914 -1.207
H 1.079 -0.178 -1.813
H -0.369 -1.082 -1.380
H 1.271 -1.432 0.356
H 0.538 -1.702 2.710
H -0.305 -0.071 2.621
H 1.830 1.047 2.093
H 2.720 -0.560 2.164

18
COCC(=S)C1CC1 conformer 4, 2.74 kcal/mol
C -2.126 0.079 -0.793
O -0.859 -0.318 -1.282
C 0.055 0.755 -1.283
C 0.515 1.188 0.098
S 0.481 2.770 0.491
C 1.070 0.192 1.025
C 1.656 -1.120 0.538
C 0.395 -1.142 1.325
H -2.072 0.389 0.255
H -2.527 0.909 -1.381
H -2.785 -0.780 -0.881
H -0.367 1.625 -1.792
H 0.929 0.413 -1.840
H 1.558 0.640 1.877
H 1.574 -1.338 -0.515
H 2.576 -1.433 1.008
H 0.437 -1.448 2.359
H -0.509 -1.382 0.793